Conformers (calculated, gas phase, atoms numbered as in the SMILES, hydrogens last, machine-learned potential, ±0.4 kJ/mol):

CO[C@@]1(NC(=O)[C@@H]2CCC[C@@H]3CC[C@H]32)CCCNC1:

conformer,shape,relative energy (kJ/mol)
1,C1-O2-C3-N4 -73°; O2-C3-N4-C5 -179°; C3-N4-C5-O6 -9°; N4-C5-C7-C8 -171°,0.0
2,C1-O2-C3-N4 -63°; O2-C3-N4-C5 -59°; C3-N4-C5-O6 -7°; N4-C5-C7-C8 -99°,4.7
3,C1-O2-C3-N4 58°; O2-C3-N4-C5 66°; C3-N4-C5-O6 9°; N4-C5-C7-C8 -177°,7.2
4,C1-O2-C3-N4 -55°; O2-C3-N4-C5 -60°; C3-N4-C5-O6 -6°; N4-C5-C7-C8 53°,13.7
5,C1-O2-C3-N4 53°; O2-C3-N4-C5 63°; C3-N4-C5-O6 1°; N4-C5-C7-C8 36°,13.9

CO[C@@]1(NC(=O)[C@@H]2CCC[C@H]3CC[C@@H]32)CCCNC1:

conformer,shape,relative energy (kJ/mol)
1,C1-O2-C3-N4 71°; O2-C3-N4-C5 176°; C3-N4-C5-O6 13°; N4-C5-C7-C8 -163°; O2 on C3 axial; N4 on C3 equatorial; C5 on C7 axial; C12 on C11 equatorial; C13 on C14 equatorial,0.0
2,C1-O2-C3-N4 71°; O2-C3-N4-C5 178°; C3-N4-C5-O6 11°; N4-C5-C7-C8 -152°; O2 on C3 axial; N4 on C3 equatorial; C5 on C7 axial; C12 on C11 equatorial; C13 on C14 equatorial,0.1
3,C1-O2-C3-N4 -69°; O2-C3-N4-C5 95°; C3-N4-C5-O6 0°; N4-C5-C7-C8 5°; O2 on C3 axial; N4 on C3 equatorial; C5 on C7 axial; C12 on C11 equatorial; C13 on C14 equatorial,3.4
4,C1-O2-C3-N4 -61°; O2-C3-N4-C5 -56°; C3-N4-C5-O6 -10°; N4-C5-C7-C8 -70°; O2 on C3 axial; N4 on C3 equatorial; C5 on C7 axial; C12 on C11 equatorial; C13 on C14 equatorial,5.9
5,C1-O2-C3-N4 71°; O2-C3-N4-C5 178°; C3-N4-C5-O6 11°; N4-C5-C7-C8 -143°,11.0

CO[C@@]1(NC(=O)[C@H]2CCC[C@@H]3CC[C@@H]32)CCCNC1:

conformer,shape,relative energy (kJ/mol)
1,C1-O2-C3-N4 -60°; O2-C3-N4-C5 90°; C3-N4-C5-O6 -11°; N4-C5-C7-C8 82°,0.0
2,C1-O2-C3-N4 57°; O2-C3-N4-C5 -93°; C3-N4-C5-O6 12°; N4-C5-C7-C8 107°,10.7
3,C1-O2-C3-N4 60°; O2-C3-N4-C5 -95°; C3-N4-C5-O6 11°; N4-C5-C7-C8 -17°,12.4
4,C1-O2-C3-N4 -66°; O2-C3-N4-C5 87°; C3-N4-C5-O6 9°; N4-C5-C7-C8 72°,15.4
5,C1-O2-C3-N4 71°; O2-C3-N4-C5 174°; C3-N4-C5-O6 14°; N4-C5-C7-C8 76°,19.6